Computed reaction enthalpies from bond strengths (isolated molecules, 298.15 K, bond dissociation enthalpies in kJ/mol, from a machine-learned potential, ±2 kJ/mol)

NC(=O)c1cccc(NC(=O)CCO)c1 + O (water) -> OCO + CC(=O)Nc1cccc(C(N)=O)c1
Broken: C-C in NC(=O)c1cccc(NC(=O)CCO)c1 356.5, O-H in O (water) 496.4
Formed: C-O in OCO 412.8, C-H in CC(=O)Nc1cccc(C(N)=O)c1 409.7
ΔH = 852.9 - 822.5 = 30.4 kJ/mol

CC(C)(C)C1NC1Cl + BrBr (bromine) -> Br (hydrogen bromide) + CC(C)(C)C1NC1(Cl)Br
Broken: H-C in CC(C)(C)C1NC1Cl 426.9, Br-Br in BrBr (bromine) 192.5
Formed: H-Br in Br (hydrogen bromide) 364.7, C-Br in CC(C)(C)C1NC1(Cl)Br 277.8
ΔH = 619.4 - 642.5 = -23.1 kJ/mol